Calculated conformers (gas phase, atoms numbered as in the SMILES, hydrogens last, machine-learned potential, ±0.4 kJ/mol)

**COc1cc(S(C)(=O)=O)cc2ccnnc12**

conformer: shape | ΔE (kJ/mol)
1: C1-O2-C3-C4 1°; C4-C5-S6-C7 82° | 0.00
2: C1-O2-C3-C4 141°; C4-C5-S6-C7 79° | 8.20

**COc1cc(S)nc(Cl)c1Br**

1: C1-O2-C3-C4 0°; C4-C5-S6-H16 -180° | 0.00
2: C1-O2-C3-C4 0°; C4-C5-S6-H16 0° | 5.23

**COc1cc(SB(O)O)cc2c(C(N)=O)c(C(=O)O)cc(O)c12**

1: C1-O2-C3-C4 2°; C4-C5-S6-B7 120°; C5-S6-B7-O8 -176°; S6-B7-O8-H28 -179°; S6-B7-O9-H29 4° | 0.00
2: C1-O2-C3-C4 1°; C4-C5-S6-B7 -79°; C5-S6-B7-O8 173°; S6-B7-O8-H28 -2°; S6-B7-O9-H29 -5° | 5.95
3: C1-O2-C3-C4 -2°; C4-C5-S6-B7 -132°; C5-S6-B7-O8 -7°; S6-B7-O8-H28 -7°; S6-B7-O9-H29 -3° | 9.42
4: C1-O2-C3-C4 -1°; C4-C5-S6-B7 93°; C5-S6-B7-O8 -3°; S6-B7-O8-H28 176°; S6-B7-O9-H29 179° | 21.09
5: C1-O2-C3-C4 -1°; C4-C5-S6-B7 66°; C5-S6-B7-O8 -179°; S6-B7-O8-H28 0°; S6-B7-O9-H29 1°; hydrogen bond N14-H···O18 2.12 Å | 53.90

**COc1cc(SC)c(C(=O)OC(N)=O)c(C(C)C)c1**

1: C1-O2-C3-C4 -1°; C4-C5-S6-C7 88°; C5-C8-C9-O10 -114°; C8-C9-O11-C12 -168°; C9-O11-C12-N13 -17°; hydrogen bond N13-H···O10 1.89 Å | 0.00
2: C1-O2-C3-C4 178°; C4-C5-S6-C7 95°; C5-C8-C9-O10 85°; C8-C9-O11-C12 179°; C9-O11-C12-N13 -11°; hydrogen bond N13-H···O10 1.89 Å | 5.44
3: C1-O2-C3-C4 179°; C4-C5-S6-C7 61°; C5-C8-C9-O10 -106°; C8-C9-O11-C12 26°; C9-O11-C12-N13 -149° | 12.47

**COc1cc(SC)c(C[C@@H]2CN[C@@](Br)(CO)C2)c2nccnc12**

1: C1-O2-C3-C4 0°; C4-C5-S6-C7 -9°; C5-C8-C9-C10 107°; C8-C9-C10-C11 -56°; N12-C13-C15-O16 61° | 0.00
2: C1-O2-C3-C4 0°; C4-C5-S6-C7 -6°; C5-C8-C9-C10 80°; C8-C9-C10-C11 -172°; N12-C13-C15-O16 -49° | 12.61
3: C1-O2-C3-C4 114°; C4-C5-S6-C7 -104°; C5-C8-C9-C10 106°; C8-C9-C10-C11 -61°; N12-C13-C15-O16 61° | 13.13
4: C1-O2-C3-C4 -1°; C4-C5-S6-C7 4°; C5-C8-C9-C10 103°; C8-C9-C10-C11 -62°; N12-C13-C15-O16 -53°; hydrogen bond O16-H···N12 2.29 Å | 18.86

**COc1cc(SC)c(C[C@@H]2CN[C@](Br)(CO)C2)c2nccnc12**

1: C1-O2-C3-C4 -1°; C4-C5-S6-C7 67°; C5-C8-C9-C10 76°; C8-C9-C10-C11 180°; N12-C13-C15-O16 48° | 0.00
2: C1-O2-C3-C4 1°; C4-C5-S6-C7 -6°; C5-C8-C9-C10 106°; C8-C9-C10-C11 -65°; N12-C13-C15-O16 54° | 0.30
3: C1-O2-C3-C4 -1°; C4-C5-S6-C7 68°; C5-C8-C9-C10 77°; C8-C9-C10-C11 178°; N12-C13-C15-O16 -61° | 7.25
4: C1-O2-C3-C4 -117°; C4-C5-S6-C7 28°; C5-C8-C9-C10 95°; C8-C9-C10-C11 58°; N12-C13-C15-O16 -63° | 13.64
5: C1-O2-C3-C4 -1°; C4-C5-S6-C7 68°; C5-C8-C9-C10 76°; C8-C9-C10-C11 180°; N12-C13-C15-O16 -63° | 18.07